## Reaction energies, computed (isolated molecules, 298.15 K, from a machine-learned potential, ±3 kJ/mol)

reaction: type; heat of reaction (kJ/mol); Gibbs energy of reaction (kJ/mol)
C=Cc1cnc(N(C)C)cn1 + O ⇌ CC(O)c1cnc(N(C)C)cn1: addition of water to the C=C bond; -43; 5
COc1cc(C(N)=O)ccc1[N+](=O)[O-] + ClCl ⇌ NC(=O)c1ccc([N+](=O)[O-])c(OCCl)c1 + Cl: chlorination of a saturated carbon; -119; -116
CNC(=O)OCC(C)=O + ClCl ⇌ CNC(=O)OC(Cl)C(C)=O + Cl: chlorination of a saturated carbon; -115; -115
OB(O)Cc1cccc(Oc2ccccc2)c1 + ClCl ⇌ OB(O)Cc1ccc(Cl)c(Oc2ccccc2)c1 + Cl: chlorination of the aromatic ring; -115; -112
ON=CC1CCC(O)(O)N1 + ClCl ⇌ ON=CC1CC(Cl)C(O)(O)N1 + Cl: chlorination of a saturated carbon; -116; -112
C=CC1C(F)N1C=NO + [H][H] ⇌ CCC1C(F)N1C=NO: hydrogenation of the C=C bond; -128; -93